**Computed electron affinities of radicals (isolated molecules, 298.15 K, ±2 kJ/mol)**

| radical | anion | electron affinity (kJ/mol) |
| --- | --- | --- |
| C1CC2[N]COC2C1 | C1CC2[N-]COC2C1 | 108.8 |
| C1CC2[N]COC2CO1 | C1CC2[N-]COC2CO1 | 132.4 |